**Electron affinities of radicals (calculated, gas phase, 298.15 K, machine-learned potential, ±0.019 eV)**

radical: anion | electron affinity (eV)
NC(=O)[CH]N=C=O: NC(=O)[CH-]N=C=O | 1.742
[NH]C(=O)CN=C=O: [NH-]C(=O)CN=C=O | 3.488